Calculated bonds broken and formed (gas phase, 298.15 K, bond dissociation enthalpies in kJ/mol, ±2 kJ/mol):

CC(C)CCCCCCO + F (hydrogen fluoride) → OCCCCCCF + CCC (propane)
Broken: C-C in CC(C)CCCCCCO 361.8, F-H in F (hydrogen fluoride) 570.3
Formed: C-F in OCCCCCCF 473.3, C-H in CCC (propane) 411.8
ΔH = 932.1 - 885.1 = 47.0 kJ/mol

CS(=O)(=O)c1cccc2ccc(C(=O)O)cc12 + C (methane) → CC(=O)c1ccc2cccc(S(C)(=O)=O)c2c1 + O (water)
Broken: C-O in CS(=O)(=O)c1cccc2ccc(C(=O)O)cc12 459.1, C-H in C (methane) 438.0
Formed: C-C in CC(=O)c1ccc2cccc(S(C)(=O)=O)c2c1 360.1, O-H in O (water) 496.4
ΔH = 897.1 - 856.5 = 40.6 kJ/mol

SCC=Cc1ccco1 + N (ammonia) → NCS + C=Cc1ccco1 (2-vinylfuran)
Broken: C-C in SCC=Cc1ccco1 406.2, N-H in N (ammonia) 448.6
Formed: C-N in NCS 339.2, C-H in C=Cc1ccco1 (2-vinylfuran) 472.2
ΔH = 854.8 - 811.4 = 43.4 kJ/mol